Enthalpies of homolysis (calculated, gas phase, 298.15 K, machine-learned potential, ±2 kJ/mol):

**N=C(CCC(=O)O)OCc1ccco1**

bond: radicals formed | enthalpy of homolysis (kJ/mol)
- C-H: N=C(CCC(=O)O)OCc1[c]cco1 + [H] (hydrogen atom) | 502.7
- C-H: N=C(CCC(=O)O)OCc1c[c]co1 + [H] (hydrogen atom) | 501.3
- C-H: N=C(CCC(=O)O)OCc1cc[c]o1 + [H] (hydrogen atom) | 500.4
- C-C: [CH2]OC(=N)CCC(=O)O + [c]1ccco1 | 460.8
- O-H: N=C(CCC([O])=O)OCc1ccco1 + [H] (hydrogen atom) | 459.6
- C-O: N=C(CC[C]=O)OCc1ccco1 + [OH] (hydroxyl radical) | 457.9
- C-O: N=[C]CCC(=O)O + [O]Cc1ccco1 | 411.7
- N-H: [N]=C(CCC(=O)O)OCc1ccco1 + [H] (hydrogen atom) | 411.2
- C-H: N=C(C[CH]C(=O)O)OCc1ccco1 + [H] (hydrogen atom) | 396.7
- C-H: N=C([CH]CC(=O)O)OCc1ccco1 + [H] (hydrogen atom) | 395.6
- C-C: N=[C]OCc1ccco1 + [CH2]CC(=O)O | 393.7
- C-C: [CH2]CC(=N)OCc1ccco1 + O=[C]O | 392.5
- C-H: N=C(CCC(=O)O)O[CH]c1ccco1 + [H] (hydrogen atom) | 359.9
- C-C: [CH2]C(=N)OCc1ccco1 + [CH2]C(=O)O | 335.8
- C-O: N=C([O])CCC(=O)O + [CH2]c1ccco1 | 263.4

**CS(=O)(=O)c1ccc(C#N)cc1Br**

- C-C: CS(=O)(=O)c1cc[c]cc1Br + [C]#N | 549.0
- C-H: CS(=O)(=O)c1ccc(C#N)[c]c1Br + [H] (hydrogen atom) | 484.5
- C-H: CS(=O)(=O)c1c[c]c(C#N)cc1Br + [H] (hydrogen atom) | 483.6
- C-H: CS(=O)(=O)c1[c]cc(C#N)cc1Br + [H] (hydrogen atom) | 483.1
- C-H: [CH2]S(=O)(=O)c1ccc(C#N)cc1Br + [H] (hydrogen atom) | 435.8
- C-Br: CS(=O)(=O)c1[c]cc(C#N)cc1 + [Br] (bromine atom) | 332.5
- C-S: C[S](=O)=O + N#Cc1cc[c]c(Br)c1 | 330.6
- C-S: [CH3] (methyl radical) + N#Cc1ccc([S](=O)=O)c(Br)c1 | 304.9

**NCC(=O)Nc1cccc(C(N)=O)c1**

- C-N: [NH]C(=O)CN + NC(=O)c1c[c]ccc1 | 475.3
- C-H: NCC(=O)Nc1[c]ccc(C(N)=O)c1 + [H] (hydrogen atom) | 474.5
- C-H: NCC(=O)Nc1c[c]cc(C(N)=O)c1 + [H] (hydrogen atom) | 472.2
- C-H: NCC(=O)Nc1cc[c]c(C(N)=O)c1 + [H] (hydrogen atom) | 467.9
- N-H: [NH]C(=O)c1cccc(NC(=O)CN)c1 + [H] (hydrogen atom) | 464.2
- C-H: NCC(=O)Nc1[c]c(C(N)=O)ccc1 + [H] (hydrogen atom) | 462.1
- C-C: NCC(=O)Nc1c[c]ccc1 + N[C]=O | 424.1
- N-H: [NH]CC(=O)Nc1cccc(C(N)=O)c1 + [H] (hydrogen atom) | 420.2
- N-H: NCC(=O)[N]c1cccc(C(N)=O)c1 + [H] (hydrogen atom) | 415.5
- C-N: NCC(=O)Nc1cccc([C]=O)c1 + [NH2] (amino radical) | 412.8
- C-H: N[CH]C(=O)Nc1cccc(C(N)=O)c1 + [H] (hydrogen atom) | 368.8
- C-N: NC[C]=O + [NH]c1cccc(C(N)=O)c1 | 361.3
- C-N: [NH2] (amino radical) + [CH2]C(=O)Nc1cccc(C(N)=O)c1 | 354.7
- C-C: [CH2]N + NC(=O)c1cccc(N[C]=O)c1 | 350.1

**CN(CC1CC1)C(=O)CCN**

- C-H: CN(CC1[CH]C1)C(=O)CCN + [H] (hydrogen atom) | 455.6
- C-H: CN(C[C]1CC1)C(=O)CCN + [H] (hydrogen atom) | 444.7
- N-H: CN(CC1CC1)C(=O)CC[NH] + [H] (hydrogen atom) | 424.1
- C-H: CN(CC1CC1)C(=O)[CH]CN + [H] (hydrogen atom) | 405.7
- C-H: CN([CH]C1CC1)C(=O)CCN + [H] (hydrogen atom) | 389.2
- C-H: CN(CC1CC1)C(=O)C[CH]N + [H] (hydrogen atom) | 387.6
- C-H: [CH2]N(CC1CC1)C(=O)CCN + [H] (hydrogen atom) | 385.3
- C-N: C[N]CC1CC1 + NCC[C]=O | 383.3
- C-C: [CH2]N(C)C(=O)CCN + [CH]1CC1 | 380.2
- C-N: [CH3] (methyl radical) + NCCC(=O)[N]CC1CC1 | 373.0
- C-N: C[N]C(=O)CCN + [CH2]C1CC1 | 367.5
- C-N: [CH2]CC(=O)N(C)CC1CC1 + [NH2] (amino radical) | 366.5
- C-C: CN([C]=O)CC1CC1 + [CH2]CN | 365.9
- C-C: [CH2]C(=O)N(C)CC1CC1 + [CH2]N | 339.6

**O=C1C=CC=CC1C(F)(F)F**

- C-F: O=C1C=CC=CC1[C](F)F + [F] (fluorine atom) | 528.3
- C-H: O=C1[C]=CC=CC1C(F)(F)F + [H] (hydrogen atom) | 479.0
- C-H: O=C1C=C[C]=CC1C(F)(F)F + [H] (hydrogen atom) | 471.9
- C-H: O=C1C=CC=[C]C1C(F)(F)F + [H] (hydrogen atom) | 466.8
- C-H: O=C1C=[C]C=CC1C(F)(F)F + [H] (hydrogen atom) | 463.6
- C-H: O=C1C=CC=C[C]1C(F)(F)F + [H] (hydrogen atom) | 291.3
- C-C: O=C1[CH]C=CC=C1 + F[C](F)F | 269.5

**N#CN1CCN(F)CC1**

- C-N: [C]#N + FN1CC[N]CC1 | 456.8
- C-H: N#CN1C[CH]N(F)CC1 + [H] (hydrogen atom) | 408.3
- C-H: N#CN1[CH]CN(F)CC1 + [H] (hydrogen atom) | 401.3
- F-N: N#CN1CC[N]CC1 + [F] (fluorine atom) | 296.3

**CS(=O)C1C=C(Oc2ccccc2)C1**

- C-H: CS(=O)C1[C]=C(Oc2ccccc2)C1 + [H] (hydrogen atom) | 480.9
- C-H: CS(=O)C1C=C(Oc2[c]cccc2)C1 + [H] (hydrogen atom) | 475.9
- C-H: CS(=O)C1C=C(Oc2cc[c]cc2)C1 + [H] (hydrogen atom) | 474.4
- C-H: CS(=O)C1C=C(Oc2c[c]ccc2)C1 + [H] (hydrogen atom) | 471.9
- C-H: [CH2]S(=O)C1C=C(Oc2ccccc2)C1 + [H] (hydrogen atom) | 422.2
- C-H: CS(=O)[C]1C=C(Oc2ccccc2)C1 + [H] (hydrogen atom) | 391.6
- C-H: CS(=O)C1[CH]C(Oc2ccccc2)=C1 + [H] (hydrogen atom) | 387.4
- C-O: CS(=O)C1C=[C]C1 + [O]c1ccccc1 (phenoxy radical) | 358.3
- C-O: CS(=O)C1C=C([O])C1 + [c]1ccccc1 (phenyl radical) | 313.9
- C-S: [CH3] (methyl radical) + O=[S]C1C=C(Oc2ccccc2)C1 | 229.6
- C-S: C[S]=O + [CH]1C=C(Oc2ccccc2)C1 | 207.0

**C(=CCc1ccccc1)Cc1ccccc1**

- C-H: [c]1ccc(CC=CCc2ccccc2)cc1 + [H] (hydrogen atom) | 472.2
- C-H: [c]1ccccc1CC=CCc1ccccc1 + [H] (hydrogen atom) | 470.9
- C-H: [c]1cccc(CC=CCc2ccccc2)c1 + [H] (hydrogen atom) | 470.5
- C-H: [C](=CCc1ccccc1)Cc1ccccc1 + [H] (hydrogen atom) | 456.1
- C-C: [CH]=CCc1ccccc1 + [CH2]c1ccccc1 (benzyl radical) | 375.7
- C-C: [CH2]C=CCc1ccccc1 + [c]1ccccc1 (phenyl radical) | 371.7
- C-H: [CH](C=CCc1ccccc1)c1ccccc1 + [H] (hydrogen atom) | 328.7